# Bond dissociation enthalpies of CSC=CCCO (calculated, isolated molecules, 298.15 K, machine-learned potential, ±1.8 kJ/mol)

{"bond": "C-H", "radicals_formed": "CSC=[C]CCO + hydrogen atom ([H])", "bond_dissociation_enthalpy_kj_per_mol": 452}
{"bond": "O-H", "radicals_formed": "CSC=CCC[O] + hydrogen atom ([H])", "bond_dissociation_enthalpy_kj_per_mol": 443}
{"bond": "C-H", "radicals_formed": "CS[C]=CCCO + hydrogen atom ([H])", "bond_dissociation_enthalpy_kj_per_mol": 432}
{"bond": "C-C", "radicals_formed": "[CH]=CSC + [CH2]CO", "bond_dissociation_enthalpy_kj_per_mol": 429}
{"bond": "C-O", "radicals_formed": "[CH2]CC=CSC + hydroxyl radical ([OH])", "bond_dissociation_enthalpy_kj_per_mol": 399}
{"bond": "C-H", "radicals_formed": "CSC=CC[CH]O + hydrogen atom ([H])", "bond_dissociation_enthalpy_kj_per_mol": 396}
{"bond": "C-H", "radicals_formed": "[CH2]SC=CCCO + hydrogen atom ([H])", "bond_dissociation_enthalpy_kj_per_mol": 393}
{"bond": "C-S", "radicals_formed": "C[S] + [CH]=CCCO", "bond_dissociation_enthalpy_kj_per_mol": 357}
{"bond": "C-H", "radicals_formed": "CSC=C[CH]CO + hydrogen atom ([H])", "bond_dissociation_enthalpy_kj_per_mol": 354}
{"bond": "C-C", "radicals_formed": "[CH2]C=CSC + [CH2]O", "bond_dissociation_enthalpy_kj_per_mol": 292}
{"bond": "C-S", "radicals_formed": "methyl radical ([CH3]) + OCCC=C[S]", "bond_dissociation_enthalpy_kj_per_mol": 280}